**Electron affinities of radicals, calculated (gas phase, 298.15 K, ±2 kJ/mol)**

radical	anion	electron affinity (kJ/mol)
[CH2]C(=O)N1CCC(Cc2ccccc2)CC1	[CH2-]C(=O)N1CCC(Cc2ccccc2)CC1	161
CC(C)CC=CC[S]	CC(C)CC=CC[S-]	207
O=C(O)C(=O)[CH]F	O=C(O)C(=O)[CH-]F	284
CSC=N[NH]	CSC=N[NH-]	143
N#C[CH]C=[O+][O-]	N#C[CH-]C=[O+][O-]	272
CSc1cccc(CC[N]C(C)=O)c1	CSc1cccc(CC[N-]C(C)=O)c1	285
[CH2]C(=O)NCCc1cccc(SC)c1	[CH2-]C(=O)NCCc1cccc(SC)c1	182
Cc1cc(Br)c2cncnc2c1C([O])=O	Cc1cc(Br)c2cncnc2c1C(=O)[O-]	373